Effects of one substituent, computed (isolated molecules, 298.15 K, ±2 kJ/mol)

Bond dissociation enthalpy

{"substituent": "tert-butyl", "molecule": "CC(C)(C)CC(C(=O)O)C(=O)O", "product": "CC(C)(C)CC([C]=O)C(=O)O + [OH]", "bond_dissociation_enthalpy_kj_per_mol": 453.1}
{"substituent": "trimethylsilyl", "molecule": "C[Si](C)(C)CC(C(=O)O)C(=O)O", "product": "C[Si](C)(C)CC([C]=O)C(=O)O + [OH]", "bond_dissociation_enthalpy_kj_per_mol": 455.3}
{"substituent": "H", "molecule": "CC(C(=O)O)C(=O)O", "product": "CC([C]=O)C(=O)O + [OH]", "bond_dissociation_enthalpy_kj_per_mol": 455.3}
{"substituent": "vinyl", "molecule": "C=CCC(C(=O)O)C(=O)O", "product": "C=CCC([C]=O)C(=O)O + [OH]", "bond_dissociation_enthalpy_kj_per_mol": 456.7}
{"substituent": "phenyl", "molecule": "O=C(O)C(Cc1ccccc1)C(=O)O", "product": "O=[C]C(Cc1ccccc1)C(=O)O + [OH]", "bond_dissociation_enthalpy_kj_per_mol": 456.9}
{"substituent": "hydroxy", "molecule": "O=C(O)C(CO)C(=O)O", "product": "O=[C]C(CO)C(=O)O + [OH]", "bond_dissociation_enthalpy_kj_per_mol": 457.2}
{"substituent": "cyano", "molecule": "N#CCC(C(=O)O)C(=O)O", "product": "N#CCC([C]=O)C(=O)O + [OH]", "bond_dissociation_enthalpy_kj_per_mol": 459.4}
{"substituent": "fluoro", "molecule": "O=C(O)C(CF)C(=O)O", "product": "O=[C]C(CF)C(=O)O + [OH]", "bond_dissociation_enthalpy_kj_per_mol": 460.2}
{"substituent": "cyanomethyl", "molecule": "N#CCCC(C(=O)O)C(=O)O", "product": "N#CCCC([C]=O)C(=O)O + [OH]", "bond_dissociation_enthalpy_kj_per_mol": 460.8}

Deprotonation enthalpy

{"substituent": "methylsulfonyl", "molecule": "CS(=O)(=O)CNC(=O)OCF", "product": "CS(=O)(=O)C[N-]C(=O)OCF", "deprotonation_enthalpy_kj_per_mol": 1407.1}
{"substituent": "chloro", "molecule": "O=C(NCCl)OCF", "product": "O=C([N-]CCl)OCF", "deprotonation_enthalpy_kj_per_mol": 1428.6}
{"substituent": "trifluoromethyl", "molecule": "O=C(NCC(F)(F)F)OCF", "product": "O=C([N-]CC(F)(F)F)OCF", "deprotonation_enthalpy_kj_per_mol": 1430.9}
{"substituent": "fluoro", "molecule": "O=C(NCF)OCF", "product": "O=C([N-]CF)OCF", "deprotonation_enthalpy_kj_per_mol": 1449.1}
{"substituent": "phenyl", "molecule": "O=C(NCc1ccccc1)OCF", "product": "O=C([N-]Cc1ccccc1)OCF", "deprotonation_enthalpy_kj_per_mol": 1462.6}
{"substituent": "cyclopropyl", "molecule": "O=C(NCC1CC1)OCF", "product": "O=C([N-]CC1CC1)OCF", "deprotonation_enthalpy_kj_per_mol": 1464.6}
{"substituent": "vinyl", "molecule": "C=CCNC(=O)OCF", "product": "C=CC[N-]C(=O)OCF", "deprotonation_enthalpy_kj_per_mol": 1468.1}
{"substituent": "dimethylamino", "molecule": "CN(C)CNC(=O)OCF", "product": "CN(C)C[N-]C(=O)OCF", "deprotonation_enthalpy_kj_per_mol": 1469.2}
{"substituent": "tert-butyl", "molecule": "CC(C)(C)CNC(=O)OCF", "product": "CC(C)(C)C[N-]C(=O)OCF", "deprotonation_enthalpy_kj_per_mol": 1471.4}
{"substituent": "isopropyl", "molecule": "CC(C)CNC(=O)OCF", "product": "CC(C)C[N-]C(=O)OCF", "deprotonation_enthalpy_kj_per_mol": 1475.1}
{"substituent": "ethyl", "molecule": "CCCNC(=O)OCF", "product": "CCC[N-]C(=O)OCF", "deprotonation_enthalpy_kj_per_mol": 1479.1}
{"substituent": "methyl", "molecule": "CCNC(=O)OCF", "product": "CC[N-]C(=O)OCF", "deprotonation_enthalpy_kj_per_mol": 1481.2}